**Bonds broken and formed (computed, isolated molecules, 298.15 K, bond dissociation enthalpies in kJ/mol, from a machine-learned potential, ±1.8 kJ/mol)**

ClCN1CC1 + bromine (BrBr) → ClCN1CC1Br + hydrogen bromide (Br): ΔH -43 kJ/mol
  broken: C-H in ClCN1CC1 441, Br-Br in bromine (BrBr) 192
  formed: C-Br in ClCN1CC1Br 311, H-Br in hydrogen bromide (Br) 365